## Enthalpies of isomers, computed (gas phase, 298.15 K, from a machine-learned potential, ±0.2 kcal/mol)

### C11H19F2N

isomer,relative enthalpy (kcal/mol)
C[C@@]12CCCC[C@H](F)[C@@H]1NCC[C@@H]2F,0.7
C[C@@]12CCCC[C@@H](F)[C@@H]1NCC[C@@H]2F,0.5
C[C@@]12CCCC[C@@H](F)[C@H]1NCC[C@@H]2F,0.3
C[C@@]12CCCC[C@@H](F)[C@@H]1NCC[C@H]2F,0.0

### C13H12F3N3O3S

isomer,relative enthalpy (kcal/mol)
CNc1cncc(CSc2ccc(OC(F)(F)F)o2)c1/C=N\O,4.2
CNc1cncc(CSc2ccc(OC(F)(F)F)o2)c1/C=N/O,0.0

### C15H29F2N

isomer,relative enthalpy (kcal/mol)
CN(C)[C@H]1CCC[C@](C(F)F)(C(C)(C)C)CCC1,0.0
CN(C)[C@H]1CCC[C@@](C(F)F)(C(C)(C)C)CCC1,0.0

### C9H11NO2

isomer,relative enthalpy (kcal/mol)
C#CC[C@@H]1CC[C@H](C(N)=O)C1=O,0.1
C#CC[C@@H]1CC[C@@H](C(N)=O)C1=O,0.0

### C13H13NO2

isomer,relative enthalpy (kcal/mol)
C#CCCC(=O)/N=C\c1ccc(OC)cc1,3.1
C#CCCC(=O)/N=C/c1ccc(OC)cc1,0.0

### C8H14O3S

isomer,relative enthalpy (kcal/mol)
CS(=O)(=O)/C=C/[C@@H]1C[C@H]1CCO,1.1
CS(=O)(=O)/C=C\[C@@H]1C[C@@H]1CCO,1.0
CS(=O)(=O)/C=C/[C@@H]1C[C@@H]1CCO,1.0
CS(=O)(=O)/C=C\[C@@H]1C[C@H]1CCO,0.0